Calculated vibrations (isolated molecules, harmonic)

C(=C/N1CCCCC1)/[C@H]1CNc2[nH]cnc21, C12H18N4:

Harmonic vibrations (cm^-1): 41, 60, 75, 95, 121, 163, 216, 259, 271, 285, 309, 372, 414, 434, 442, 466, 478, 539, 545, 630, 650, 692, 699, 736, 767, 778, 783, 812, 824, 871, 874, 908, 926, 935, 958, 969, 977, 980, 1000, 1039, 1061, 1071, 1080, 1084, 1126, 1146, 1154, 1176, 1180, 1227, 1249, 1253, 1272, 1275, 1290, 1306, 1326, 1335, 1357, 1359, 1371, 1384, 1389, 1392, 1392, 1414, 1433, 1444, 1473, 1485, 1490, 1493, 1498, 1499, 1514, 1532, 1659, 1708, 2920, 2928, 3023, 3028, 3030, 3063, 3068, 3076, 3078, 3080, 3082, 3088, 3102, 3136, 3170, 3261, 3456, 3680
Zero-point energy: 780.9 kJ/mol
Entropy at 298.15 K (vibrations below 60 cm^-1 counted as 60): 483.7 J/(mol K)
Rotational constants (GHz): 0.855, 0.468, 0.396

O=C(/C=C\[C@H](O)C(=O)O)CF, C6H7FO4:

Harmonic vibrations (cm^-1): 42, 72, 99, 132, 156, 179, 239, 314, 348, 368, 433, 475, 517, 523, 597, 655, 711, 714, 782, 858, 861, 928, 1015, 1025, 1074, 1109, 1140, 1224, 1236, 1245, 1271, 1295, 1331, 1393, 1421, 1445, 1455, 1481, 1649, 1718, 1831, 3046, 3071, 3129, 3178, 3217, 3448, 3693
Zero-point energy: 347.8 kJ/mol
Entropy at 298.15 K (vibrations below 60 cm^-1 counted as 60): 429.0 J/(mol K)
Rotational constants (GHz): 2.370, 0.577, 0.505

C=Cc1cc(C2CC2)nc(S(C)(=O)=O)n1, C10H12N2O2S:

Harmonic vibrations (cm^-1): 22, 51, 88, 94, 99, 143, 157, 205, 218, 227, 276, 286, 327, 333, 346, 358, 480, 505, 536, 550, 610, 623, 678, 745, 773, 796, 807, 836, 868, 882, 898, 930, 971, 972, 976, 983, 1003, 1011, 1063, 1068, 1100, 1105, 1125, 1176, 1183, 1215, 1224, 1246, 1301, 1330, 1342, 1355, 1382, 1428, 1453, 1458, 1463, 1471, 1482, 1502, 1569, 1628, 1684, 3069, 3152, 3154, 3162, 3173, 3179, 3188, 3194, 3198, 3246, 3258, 3261
Zero-point energy: 551.8 kJ/mol
Entropy at 298.15 K (vibrations below 60 cm^-1 counted as 60): 503.1 J/(mol K)
Rotational constants (GHz): 0.604, 0.501, 0.296

C[Si](C)(C)[C@H](O)[C@H](O)CC(F)(F)F, C7H15F3O2Si:

Harmonic vibrations (cm^-1): 24, 28, 63, 96, 114, 132, 142, 154, 164, 173, 191, 198, 215, 225, 263, 306, 320, 357, 374, 390, 446, 480, 542, 544, 614, 630, 680, 685, 704, 710, 745, 768, 786, 863, 865, 867, 876, 886, 946, 1027, 1074, 1100, 1155, 1174, 1202, 1255, 1286, 1289, 1291, 1298, 1298, 1321, 1378, 1393, 1403, 1448, 1458, 1461, 1462, 1468, 1472, 1473, 1481, 2970, 3024, 3027, 3029, 3031, 3090, 3106, 3109, 3109, 3113, 3118, 3122, 3149, 3793, 3848
Zero-point energy: 579.4 kJ/mol
Entropy at 298.15 K (vibrations below 60 cm^-1 counted as 60): 544.7 J/(mol K)
Rotational constants (GHz): 1.101, 0.384, 0.348

C[Si](C)(C)[C@H](Cl)CC(=O)O, C6H13ClO2Si:

Harmonic vibrations (cm^-1): 32, 43, 61, 98, 127, 141, 150, 156, 174, 184, 193, 216, 263, 299, 347, 456, 531, 592, 637, 648, 681, 694, 706, 711, 752, 768, 791, 862, 866, 884, 903, 966, 1079, 1149, 1180, 1221, 1285, 1291, 1292, 1298, 1330, 1422, 1456, 1459, 1461, 1461, 1469, 1472, 1478, 1822, 3028, 3031, 3033, 3037, 3081, 3109, 3111, 3113, 3114, 3120, 3122, 3126, 3767
Zero-point energy: 480.6 kJ/mol
Entropy at 298.15 K (vibrations below 60 cm^-1 counted as 60): 498.7 J/(mol K)
Rotational constants (GHz): 1.436, 0.572, 0.511